Computed conformers (gas phase, atoms numbered as in the SMILES, hydrogens last, ±0.1 kcal/mol):

C[S@](=O)[C@@H](O)/C=C/CCO:

{"conformer": "1", "shape": "C1-S2-C4-O5 -65°; S2-C4-O5-H15 -70°; S2-C4-C6-C7 83°; C6-C7-C8-C9 104°; C7-C8-C9-O10 -58°; hydrogen bond O10-H···O3 1.93 Å", "delta_e_kcal_per_mol": 0.00}
{"conformer": "2", "shape": "C1-S2-C4-O5 61°; S2-C4-O5-H15 45°; S2-C4-C6-C7 -104°; C6-C7-C8-C9 -100°; C7-C8-C9-O10 61°; hydrogen bond O5-H···O3 2.16 Å; hydrogen bond O10-H···O3 2.18 Å", "delta_e_kcal_per_mol": 0.03}
{"conformer": "3", "shape": "C1-S2-C4-O5 159°; S2-C4-O5-H15 -45°; S2-C4-C6-C7 -106°; C6-C7-C8-C9 -106°; C7-C8-C9-O10 63°; hydrogen bond O5-H···O3 2.17 Å", "delta_e_kcal_per_mol": 2.34}
{"conformer": "4", "shape": "C1-S2-C4-O5 74°; S2-C4-O5-H15 35°; S2-C4-C6-C7 -115°; C6-C7-C8-C9 -123°; C7-C8-C9-O10 -65°; hydrogen bond O5-H···O3 1.97 Å", "delta_e_kcal_per_mol": 2.49}
{"conformer": "5", "shape": "C1-S2-C4-O5 74°; S2-C4-O5-H15 33°; S2-C4-C6-C7 -114°; C6-C7-C8-C9 -117°; C7-C8-C9-O10 -175°; hydrogen bond O5-H···O3 1.94 Å", "delta_e_kcal_per_mol": 2.70}

C[S@](=O)[C@@H](O)/C=C\CCO:

{"conformer": "1", "shape": "C1-S2-C4-O5 63°; S2-C4-O5-H15 80°; S2-C4-C6-C7 -47°; C6-C7-C8-C9 -79°; C7-C8-C9-O10 67°; hydrogen bond O5-H···O10 1.80 Å; hydrogen bond O10-H···O3 1.80 Å", "delta_e_kcal_per_mol": 0.00}
{"conformer": "2", "shape": "C1-S2-C4-O5 80°; S2-C4-O5-H15 29°; S2-C4-C6-C7 110°; C6-C7-C8-C9 -89°; C7-C8-C9-O10 63°; hydrogen bond O5-H···O3 1.91 Å", "delta_e_kcal_per_mol": 0.87}
{"conformer": "3", "shape": "C1-S2-C4-O5 151°; S2-C4-O5-H15 -38°; S2-C4-C6-C7 112°; C6-C7-C8-C9 -128°; C7-C8-C9-O10 66°; hydrogen bond O5-H···O3 2.04 Å", "delta_e_kcal_per_mol": 2.54}
{"conformer": "4", "shape": "C1-S2-C4-O5 -60°; S2-C4-O5-H15 -169°; S2-C4-C6-C7 110°; C6-C7-C8-C9 -87°; C7-C8-C9-O10 78°; hydrogen bond O10-H···O3 1.82 Å", "delta_e_kcal_per_mol": 2.76}
{"conformer": "5", "shape": "C1-S2-C4-O5 -66°; S2-C4-O5-H15 88°; S2-C4-C6-C7 -143°; C6-C7-C8-C9 99°; C7-C8-C9-O10 -66°; hydrogen bond O5-H···O10 1.83 Å", "delta_e_kcal_per_mol": 3.25}